Computed geometry and vibrations (isolated molecules, Å, at the energy minimum)

CC(C)(C)[SiH2]OCC(=O)O, C6H14O3Si:

Harmonic vibrations (cm^-1): 38, 49, 67, 87, 116, 168, 217, 233, 255, 271, 278, 289, 349, 362, 386, 481, 504, 609, 639, 644, 670, 764, 768, 847, 881, 901, 961, 963, 966, 967, 1031, 1038, 1041, 1160, 1224, 1233, 1236, 1257, 1290, 1335, 1397, 1399, 1426, 1442, 1489, 1489, 1492, 1494, 1510, 1511, 1522, 1831, 2219, 2258, 3008, 3008, 3011, 3017, 3077, 3078, 3080, 3093, 3097, 3099, 3104, 3774
Zero-point energy: 123.7 kcal/mol
Entropy at 298.15 K (vibrations below 60 cm^-1 counted as 60): 471.0 J/(mol K)
Rotational constants (GHz): 2.747, 0.520, 0.493

24
C6H14O3Si
C -0.314 0.817 -2.595
C 0.488 0.543 -1.320
C 1.321 1.778 -0.966
C 1.416 -0.652 -1.544
Si -0.722 0.173 0.061
O 0.181 -0.084 1.423
C -0.056 -1.051 2.393
C -1.469 -1.002 2.923
O -2.355 -0.345 2.448
O -1.621 -1.810 3.986
H -0.910 -0.049 -2.891
H 0.365 1.049 -3.420
H -0.988 1.666 -2.473
H 1.909 1.616 -0.063
H 2.012 2.009 -1.782
H 0.690 2.654 -0.807
H 2.113 -0.440 -2.359
H 2.002 -0.872 -0.651
H 0.855 -1.550 -1.813
H -1.479 -1.060 -0.256
H -1.631 1.323 0.215
H 0.630 -0.901 3.227
H 0.110 -2.065 2.012
H -2.547 -1.749 4.251

N#Cc1ccc([C@@H](CCl)N=O)cc1, C9H7ClN2O:

Harmonic vibrations (cm^-1): 33, 55, 68, 77, 123, 145, 201, 229, 275, 310, 407, 428, 463, 492, 546, 550, 569, 654, 730, 743, 794, 806, 850, 856, 877, 976, 992, 1004, 1040, 1074, 1130, 1199, 1206, 1218, 1225, 1274, 1299, 1322, 1339, 1368, 1446, 1477, 1546, 1603, 1612, 1661, 2283, 3082, 3097, 3162, 3191, 3198, 3213, 3215
Zero-point energy: 89.7 kcal/mol
Entropy at 298.15 K (vibrations below 60 cm^-1 counted as 60): 464.2 J/(mol K)
Rotational constants (GHz): 1.954, 0.295, 0.285

20
C9H7ClN2O
N 2.781 -3.425 -2.488
C 2.185 -2.615 -1.914
C 1.444 -1.615 -1.201
C 1.743 -0.265 -1.385
C 1.023 0.697 -0.691
C -0.001 0.326 0.178
C -0.773 1.381 0.922
C -2.250 1.329 0.586
Cl -3.135 2.628 1.423
N -0.636 1.070 2.393
O -0.011 1.900 2.995
C -0.289 -1.028 0.362
C 0.428 -1.997 -0.323
H 2.535 0.022 -2.062
H 1.259 1.744 -0.825
H -0.362 2.374 0.741
H -2.686 0.385 0.901
H -2.399 1.462 -0.481
H -1.064 -1.328 1.052
H 0.210 -3.045 -0.181

C=CN1C[C@@H]1c1ccc(OC)cc1, C11H13NO:

Harmonic vibrations (cm^-1): 33, 53, 94, 120, 149, 165, 234, 264, 280, 332, 340, 423, 446, 493, 521, 547, 564, 643, 714, 730, 737, 796, 826, 830, 850, 874, 924, 956, 971, 978, 995, 1031, 1049, 1080, 1084, 1110, 1126, 1146, 1179, 1183, 1190, 1213, 1243, 1287, 1297, 1332, 1335, 1345, 1414, 1447, 1463, 1480, 1506, 1508, 1518, 1559, 1630, 1666, 1678, 3020, 3088, 3112, 3132, 3156, 3159, 3172, 3174, 3192, 3206, 3213, 3219, 3258
Zero-point energy: 135.9 kcal/mol
Entropy at 298.15 K (vibrations below 60 cm^-1 counted as 60): 454.8 J/(mol K)
Rotational constants (GHz): 2.342, 0.350, 0.338

26
C11H13NO
C 2.119 -3.435 -1.366
C 2.738 -2.591 -0.540
N 2.204 -1.381 -0.066
C 2.821 -0.141 -0.516
C 1.457 -0.542 -0.984
C 0.228 0.125 -0.487
C -0.645 0.738 -1.390
C -1.779 1.398 -0.949
C -2.063 1.458 0.416
O -3.196 2.132 0.755
C -3.498 2.219 2.133
C -1.208 0.845 1.327
C -0.071 0.184 0.868
H 1.143 -3.216 -1.775
H 2.579 -4.377 -1.619
H 3.707 -2.828 -0.117
H 3.633 -0.219 -1.229
H 2.908 0.632 0.234
H 1.413 -0.890 -2.011
H -0.433 0.697 -2.451
H -2.458 1.872 -1.642
H -3.667 1.231 2.565
H -4.408 2.806 2.204
H -2.698 2.721 2.681
H -1.414 0.868 2.386
H 0.588 -0.307 1.571

OCOCn1nnc(F)n1, C3H5FN4O2:

Harmonic vibrations (cm^-1): 46, 90, 117, 192, 246, 340, 369, 468, 512, 533, 597, 675, 734, 753, 812, 937, 1033, 1044, 1085, 1101, 1111, 1170, 1243, 1258, 1309, 1369, 1393, 1419, 1430, 1451, 1463, 1502, 1534, 1601, 3043, 3098, 3162, 3184, 3788
Zero-point energy: 67.5 kcal/mol
Entropy at 298.15 K (vibrations below 60 cm^-1 counted as 60): 385.3 J/(mol K)
Rotational constants (GHz): 3.343, 0.815, 0.740

15
C3H5FN4O2
O 1.624 1.230 1.318
C 0.255 1.152 1.538
O -0.204 -0.183 1.739
C 0.249 -1.090 0.796
N -0.170 -0.738 -0.558
N 0.554 0.066 -1.316
N -0.140 0.277 -2.411
C -1.265 -0.423 -2.232
F -2.211 -0.466 -3.124
N -1.341 -1.071 -1.087
H 1.781 1.185 0.369
H -0.300 1.597 0.710
H 0.023 1.658 2.468
H -0.190 -2.053 1.027
H 1.336 -1.142 0.762

CP(C)CC(O)(O)c1ccc(C(F)(F)F)cc1, C11H14F3O2P:

Harmonic vibrations (cm^-1): 6, 34, 40, 51, 89, 108, 146, 166, 190, 207, 216, 236, 244, 252, 279, 294, 359, 371, 405, 408, 414, 455, 482, 499, 532, 585, 589, 614, 643, 666, 694, 729, 738, 758, 775, 802, 807, 841, 863, 868, 902, 933, 964, 973, 986, 1001, 1038, 1049, 1090, 1107, 1128, 1177, 1200, 1205, 1219, 1236, 1248, 1317, 1332, 1334, 1338, 1357, 1358, 1420, 1439, 1455, 1467, 1470, 1478, 1484, 1557, 1629, 1669, 3027, 3030, 3040, 3102, 3115, 3115, 3130, 3149, 3197, 3205, 3212, 3223, 3718, 3806
Zero-point energy: 148.8 kcal/mol
Entropy at 298.15 K (vibrations below 60 cm^-1 counted as 60): 563.2 J/(mol K)
Rotational constants (GHz): 1.121, 0.155, 0.154

31
C11H14F3O2P
C 1.170 4.025 -0.849
P -0.347 3.056 -1.206
C -1.466 3.752 0.065
C 0.151 1.463 -0.408
C -0.742 0.302 -0.844
O -2.043 0.632 -0.398
O -0.728 0.141 -2.235
C -0.271 -1.004 -0.232
C -0.618 -1.306 1.084
C -0.158 -2.470 1.684
C 0.657 -3.337 0.965
C 1.117 -4.617 1.594
F 2.283 -5.034 1.090
F 0.235 -5.611 1.402
F 1.276 -4.495 2.917
C 1.007 -3.046 -0.348
C 0.546 -1.878 -0.944
H 1.438 3.980 0.208
H 1.003 5.065 -1.125
H 1.999 3.646 -1.445
H -2.373 3.154 0.103
H -0.997 3.757 1.050
H -1.729 4.774 -0.208
H 1.170 1.235 -0.727
H 0.145 1.545 0.681
H -2.634 -0.050 -0.733
H -0.859 1.019 -2.617
H -1.256 -0.628 1.634
H -0.427 -2.701 2.704
H 1.642 -3.724 -0.900
H 0.811 -1.645 -1.964

O=Cc1ccc(-c2ccccc2)[nH]1, C11H9NO:

Harmonic vibrations (cm^-1): 41, 87, 99, 150, 187, 247, 335, 342, 408, 433, 506, 517, 593, 626, 641, 684, 692, 704, 772, 778, 800, 854, 880, 929, 946, 987, 1006, 1006, 1016, 1024, 1048, 1061, 1086, 1103, 1174, 1203, 1249, 1260, 1314, 1350, 1356, 1383, 1439, 1469, 1494, 1508, 1554, 1606, 1631, 1657, 1712, 2974, 3176, 3185, 3194, 3202, 3212, 3247, 3262, 3648
Zero-point energy: 108.7 kcal/mol
Entropy at 298.15 K (vibrations below 60 cm^-1 counted as 60): 422.1 J/(mol K)
Rotational constants (GHz): 2.155, 0.430, 0.364

22
C11H9NO
O -1.471 -2.011 -3.653
C -1.476 -0.793 -3.677
C -1.033 0.020 -2.569
C -0.956 1.394 -2.409
C -0.431 1.635 -1.126
C -0.200 0.401 -0.527
C 0.320 0.076 0.798
C 0.006 -1.135 1.420
C 0.512 -1.436 2.678
C 1.331 -0.527 3.338
C 1.642 0.686 2.730
C 1.145 0.984 1.469
N -0.576 -0.558 -1.416
H -1.824 -0.238 -4.562
H -1.257 2.126 -3.139
H -0.262 2.592 -0.665
H -0.658 -1.838 0.933
H 0.257 -2.376 3.146
H 1.722 -0.760 4.318
H 2.282 1.395 3.235
H 1.410 1.916 0.990
H -0.483 -1.553 -1.308